A distorted molecule: computed positions (Å), relaxed positions (Å), forces (eV/Å, ±0.009) and work on the way back, half of force times distance (eV); atoms in the order of the SMILES, hydrogens last

## CC(=O)NC(=O)/C=C\[C@@H](O)CO

atom x y z x0 y0 z0 Fx Fy Fz work
C1 3.303 -0.020 1.685 3.338 -0.013 1.680 3.095 0.116 -1.978 0.060
C2 3.100 -1.311 0.859 3.138 -1.265 0.887 3.504 2.237 4.010 0.174
O3 3.878 -2.242 0.959 3.895 -2.206 0.910 -0.530 -0.083 -0.561 0.008
N4 2.068 -1.303 0.072 2.012 -1.360 0.050 -4.456 -3.251 -4.233 0.264
C5 0.914 -0.513 -0.059 0.965 -0.482 -0.132 1.727 2.040 0.000 0.076
O6 0.901 0.552 0.554 0.870 0.573 0.473 -1.228 -0.778 -0.496 0.031
C7 -0.054 -0.907 -1.150 -0.018 -0.952 -1.135 5.039 -3.398 -0.174 0.166
C8 -1.233 -0.465 -1.286 -1.265 -0.473 -1.230 -4.475 2.849 2.246 0.123
C9 -1.920 0.573 -0.307 -1.883 0.582 -0.348 3.416 0.692 -3.281 0.134
O10 -1.322 1.900 -0.624 -1.334 1.867 -0.596 -1.184 -1.357 0.540 0.037
C11 -3.322 0.671 -0.601 -3.366 0.706 -0.621 -3.066 1.113 2.193 0.065
O12 -3.955 1.759 0.194 -3.955 1.676 0.210 -6.003 -11.964 0.859 0.503
H13 3.386 0.895 1.013 3.355 0.855 1.025 -0.191 -1.258 0.730 0.033
H14 4.278 -0.128 2.229 4.274 -0.112 2.217 -1.019 0.004 -0.445 0.005
H15 2.521 0.157 2.332 2.511 0.136 2.370 -1.666 0.291 1.401 0.032
H16 1.981 -2.212 -0.427 1.985 -2.233 -0.452 0.178 0.890 0.399 -0.014
H17 0.270 -1.728 -1.888 0.308 -1.725 -1.819 -0.127 1.322 1.340 0.046
H18 -1.892 -0.890 -1.978 -1.895 -0.883 -2.013 -0.638 -0.399 -1.326 0.023
H19 -1.729 0.259 0.659 -1.734 0.315 0.703 0.468 -0.166 2.150 0.041
H20 -0.436 1.874 -0.260 -0.439 1.834 -0.234 0.253 -0.135 0.198 0.005
H21 -3.464 0.978 -1.585 -3.507 0.952 -1.679 -0.238 -0.009 -1.956 0.097
H22 -3.879 -0.290 -0.371 -3.864 -0.243 -0.418 0.600 1.284 -0.246 0.040
H23 -3.535 2.460 0.122 -3.391 2.454 0.150 6.539 9.959 -1.372 0.422

Sum of the work: 2.369 eV. Energy above the relaxed shape: 2.228 eV